Bond lengths and angles, computed (isolated molecules, atoms numbered as in the SMILES, hydrogens last)

Clc1ccc(/C=C\C=C/C2CCC2)cc1

| bond | length (Å) |
| --- | --- |
| Cl1-C2 | 1.732 |
| C2:C3 | 1.388 |
| C3:C4 | 1.389 |
| C4:C5 | 1.399 |
| C5-C6 | 1.469 |
| C6=C7 | 1.348 |
| C7-C8 | 1.453 |
| C8=C9 | 1.345 |
| C9-C10 | 1.484 |
| C10-C11 | 1.551 |
| C11-C12 | 1.543 |
| C12-C13 | 1.543 |
| C5:C14 | 1.399 |
| C14:C15 | 1.388 |
| C15:C2 | 1.389 |
| C13-C10 | 1.553 |
| C3-H16 | 1.080 |
| C4-H17 | 1.080 |
| C6-H18 | 1.084 |
| C7-H19 | 1.083 |
| C8-H20 | 1.083 |
| C9-H21 | 1.086 |
| C10-H22 | 1.089 |
| C11-H23 | 1.088 |
| C11-H24 | 1.090 |
| C12-H25 | 1.089 |
| C12-H26 | 1.087 |
| C13-H27 | 1.090 |
| C13-H28 | 1.088 |
| C14-H29 | 1.082 |
| C15-H30 | 1.080 |

| angle | value (degrees) |
| --- | --- |
| Cl1-C2-C3 | 119.5 |
| Cl1-C2-C15 | 119.5 |
| C3-C2-C15 | 121.0 |
| C2-C3-C4 | 119.3 |
| C3-C4-C5 | 121.1 |
| C4-C5-C6 | 122.4 |
| C4-C5-C14 | 118.1 |
| C6-C5-C14 | 119.4 |
| C5-C6-C7 | 127.2 |
| C6-C7-C8 | 126.1 |
| C7-C8-C9 | 125.5 |
| C8-C9-C10 | 127.7 |
| C9-C10-C11 | 118.3 |
| C9-C10-C13 | 117.9 |

Clc1ccc(/C=C\C=C\C2CCC2)cc1

| bond | length (Å) |
| --- | --- |
| Cl1-C2 | 1.731 |
| C2:C3 | 1.388 |
| C3:C4 | 1.389 |
| C4:C5 | 1.398 |
| C5-C6 | 1.470 |
| C6=C7 | 1.347 |
| C7-C8 | 1.451 |
| C8=C9 | 1.342 |
| C9-C10 | 1.482 |
| C10-C11 | 1.552 |
| C11-C12 | 1.543 |
| C12-C13 | 1.543 |
| C5:C14 | 1.399 |
| C14:C15 | 1.388 |
| C15:C2 | 1.389 |
| C13-C10 | 1.552 |
| C3-H16 | 1.080 |
| C4-H17 | 1.081 |
| C6-H18 | 1.084 |
| C7-H19 | 1.084 |
| C8-H20 | 1.084 |
| C9-H21 | 1.088 |
| C10-H22 | 1.092 |
| C11-H23 | 1.088 |
| C11-H24 | 1.091 |
| C12-H25 | 1.087 |
| C12-H26 | 1.089 |
| C13-H27 | 1.090 |
| C13-H28 | 1.088 |
| C14-H29 | 1.082 |
| C15-H30 | 1.080 |

| angle | value (degrees) |
| --- | --- |
| Cl1-C2-C3 | 119.5 |
| Cl1-C2-C15 | 119.5 |
| C3-C2-C15 | 120.9 |
| C2-C3-C4 | 119.3 |
| C3-C4-C5 | 121.1 |
| C4-C5-C6 | 122.5 |
| C4-C5-C14 | 118.1 |
| C6-C5-C14 | 119.4 |
| C5-C6-C7 | 127.0 |
| C6-C7-C8 | 126.9 |
| C7-C8-C9 | 122.9 |
| C8-C9-C10 | 124.8 |
| C9-C10-C11 | 119.0 |
| C9-C10-C13 | 118.8 |

Clc1ccc(/C=C/C=C/c2ccccc2)cc1

| bond | length (Å) |
| --- | --- |
| Cl1-C2 | 1.730 |
| C2:C3 | 1.387 |
| C3:C4 | 1.389 |
| C4:C5 | 1.398 |
| C5-C6 | 1.461 |
| C6=C7 | 1.347 |
| C7-C8 | 1.442 |
| C8=C9 | 1.347 |
| C9-C10 | 1.461 |
| C10:C11 | 1.399 |
| C11:C12 | 1.390 |
| C12:C13 | 1.389 |
| C13:C14 | 1.393 |
| C14:C15 | 1.386 |
| C5:C16 | 1.401 |
| C16:C17 | 1.385 |
| C17:C2 | 1.391 |
| C15:C10 | 1.401 |
| C3-H18 | 1.080 |
| C4-H19 | 1.082 |
| C6-H20 | 1.085 |
| C7-H21 | 1.084 |
| C8-H22 | 1.084 |
| C9-H23 | 1.086 |
| C11-H24 | 1.082 |
| C12-H25 | 1.081 |
| C13-H26 | 1.081 |
| C14-H27 | 1.081 |
| C15-H28 | 1.081 |
| C16-H29 | 1.081 |
| C17-H30 | 1.080 |

| angle | value (degrees) |
| --- | --- |
| Cl1-C2-C3 | 119.7 |
| Cl1-C2-C17 | 119.5 |
| C3-C2-C17 | 120.8 |
| C2-C3-C4 | 119.0 |
| C3-C4-C5 | 121.6 |
| C4-C5-C6 | 118.9 |
| C4-C5-C16 | 117.9 |
| C6-C5-C16 | 123.2 |
| C5-C6-C7 | 126.8 |
| C6-C7-C8 | 123.1 |
| C7-C8-C9 | 123.1 |
| C8-C9-C10 | 126.8 |
| C9-C10-C11 | 118.8 |
| C9-C10-C15 | 123.1 |

Clc1ccc(/C=C\C=C\c2ccccc2)cc1

| bond | length (Å) |
| --- | --- |
| Cl1-C2 | 1.731 |
| C2:C3 | 1.388 |
| C3:C4 | 1.389 |
| C4:C5 | 1.399 |
| C5-C6 | 1.469 |
| C6=C7 | 1.349 |
| C7-C8 | 1.447 |
| C8=C9 | 1.347 |
| C9-C10 | 1.462 |
| C10:C11 | 1.399 |
| C11:C12 | 1.390 |
| C12:C13 | 1.389 |
| C13:C14 | 1.393 |
| C14:C15 | 1.386 |
| C5:C16 | 1.399 |
| C16:C17 | 1.387 |
| C17:C2 | 1.389 |
| C15:C10 | 1.401 |
| C3-H18 | 1.080 |
| C4-H19 | 1.081 |
| C6-H20 | 1.084 |
| C7-H21 | 1.084 |
| C8-H22 | 1.082 |
| C9-H23 | 1.086 |
| C11-H24 | 1.082 |
| C12-H25 | 1.081 |
| C13-H26 | 1.081 |
| C14-H27 | 1.081 |
| C15-H28 | 1.081 |
| C16-H29 | 1.082 |
| C17-H30 | 1.080 |

| angle | value (degrees) |
| --- | --- |
| Cl1-C2-C3 | 119.6 |
| Cl1-C2-C17 | 119.5 |
| C3-C2-C17 | 120.9 |
| C2-C3-C4 | 119.3 |
| C3-C4-C5 | 121.1 |
| C4-C5-C6 | 122.7 |
| C4-C5-C16 | 118.1 |
| C6-C5-C16 | 119.2 |
| C5-C6-C7 | 127.2 |
| C6-C7-C8 | 126.8 |
| C7-C8-C9 | 122.3 |
| C8-C9-C10 | 126.5 |
| C9-C10-C11 | 118.8 |
| C9-C10-C15 | 123.0 |

FC(F)(F)/C=C/C=C/Cc1ccccc1

| bond | length (Å) |
| --- | --- |
| F1-C2 | 1.342 |
| C2-F3 | 1.342 |
| C2-F4 | 1.336 |
| C2-C5 | 1.487 |
| C5=C6 | 1.336 |
| C6-C7 | 1.451 |
| C7=C8 | 1.339 |
| C8-C9 | 1.502 |
| C9-C10 | 1.503 |
| C10:C11 | 1.394 |
| C11:C12 | 1.391 |
| C12:C13 | 1.391 |
| C13:C14 | 1.391 |
| C14:C15 | 1.391 |
| C15:C10 | 1.394 |
| C5-H16 | 1.081 |
| C6-H17 | 1.083 |
| C7-H18 | 1.084 |
| C8-H19 | 1.086 |
| C9-H20 | 1.093 |
| C9-H21 | 1.093 |
| C11-H22 | 1.083 |
| C12-H23 | 1.081 |
| C13-H24 | 1.081 |
| C14-H25 | 1.081 |
| C15-H26 | 1.083 |

| angle | value (degrees) |
| --- | --- |
| F1-C2-F3 | 106.4 |
| F1-C2-F4 | 107.2 |
| F1-C2-C5 | 111.4 |
| F3-C2-F4 | 107.2 |
| F3-C2-C5 | 111.4 |
| F4-C2-C5 | 113.0 |
| C2-C5-C6 | 122.8 |
| C5-C6-C7 | 123.6 |
| C6-C7-C8 | 121.9 |
| C7-C8-C9 | 125.9 |
| C8-C9-C10 | 114.4 |
| C9-C10-C11 | 120.6 |
| C9-C10-C15 | 120.6 |
| C11-C10-C15 | 118.7 |